Distorted molecules: computed positions (Å) and forces (eV/Å, ±0.009); atoms in the order of the SMILES, hydrogens last

## Cc1ccc(C2=CC(=O)OC2=O)cc1

Energy above the relaxed shape: 1.22 eV

22
positions, forces
C -0.99 -3.52 1.20 0.00 -0.02 0.02
C -0.61 -2.15 0.71 0.00 0.00 0.00
C -1.23 -1.01 1.22 0.00 -0.02 0.00
C -0.86 0.25 0.80 0.01 -0.02 0.01
C 0.16 0.41 -0.16 -0.01 0.03 -0.01
C 0.52 1.75 -0.61 -0.60 0.33 0.23
C -0.16 2.90 -0.49 -0.09 -0.10 0.06
C 0.62 3.99 -1.10 0.38 -0.04 -0.18
O 0.38 5.15 -1.20 -0.12 0.10 0.04
O 1.80 3.44 -1.59 -0.68 1.37 0.08
C 1.80 2.09 -1.32 -14.23 10.34 5.00
O 2.60 1.47 -1.59 15.35 -12.01 -5.23
C 0.78 -0.73 -0.67 -0.01 0.06 0.03
C 0.39 -1.99 -0.24 0.03 0.00 -0.02
H -0.90 -4.26 0.41 0.00 0.00 -0.01
H -2.02 -3.53 1.57 0.00 0.00 -0.01
H -0.35 -3.82 2.02 -0.01 0.00 0.00
H -2.01 -1.11 1.96 0.01 0.00 0.00
H -1.34 1.12 1.21 0.00 0.01 0.00
H -1.14 3.08 -0.06 -0.01 0.02 0.01
H 1.57 -0.62 -1.40 -0.01 -0.04 -0.01
H 0.88 -2.86 -0.65 0.00 -0.01 0.00

Bond to hydrogen, length, relaxed length, force on H away from its neighbour:
C1–H15 1.09 1.09 0.01
C1–H16 1.09 1.09 0.00
C1–H17 1.08 1.08 -0.01
C3–H18 1.08 1.08 -0.01
C4–H19 1.07 1.07 0.01
C7–H20 1.09 1.09 0.02
C13–H21 1.08 1.08 0.00
C14–H22 1.08 1.08 0.01

## CCCOS(C)(=O)=O

Energy above the relaxed shape: 0.26 eV

18
positions, forces
C 1.37 -0.04 -2.06 0.50 -0.85 -0.49
C 1.75 -0.70 -0.74 -0.09 0.89 0.49
C 0.54 -1.06 0.09 0.70 -0.87 -0.25
O -0.12 0.15 0.45 0.37 0.63 -0.63
S -1.44 -0.05 1.25 -1.87 2.95 -3.45
C -1.87 1.66 1.45 0.30 -0.42 -0.60
O -2.43 -0.65 0.43 -0.12 -0.36 -0.21
O -1.11 -0.59 2.46 0.93 -2.27 4.67
H 2.27 0.20 -2.62 -0.18 -0.06 -0.01
H 0.73 -0.70 -2.68 0.36 0.23 0.34
H 0.83 0.86 -1.90 -0.51 0.87 0.19
H 2.29 -1.61 -0.95 0.29 -0.52 0.02
H 2.41 -0.05 -0.12 -0.39 -0.37 -0.52
H 0.83 -1.61 0.99 -0.18 0.14 -0.18
H -0.14 -1.68 -0.52 -0.09 0.04 0.19
H -2.00 2.10 0.47 -0.05 -0.02 -0.09
H -1.08 2.17 1.97 0.36 0.14 0.31
H -2.79 1.72 2.00 -0.33 -0.14 0.23

Bond to hydrogen, length, relaxed length, force on H away from its neighbour:
C1–H9 1.09 1.09 -0.16
C1–H10 1.11 1.09 -0.53
C1–H11 1.06 1.09 1.03
C2–H12 1.08 1.09 0.58
C2–H13 1.11 1.09 -0.74
C3–H14 1.09 1.10 -0.27
C3–H15 1.10 1.10 -0.07
C6–H16 1.08 1.08 0.08
C6–H17 1.07 1.08 0.48
C6–H18 1.07 1.09 0.39

## OC1=CCC[C@H]1Oc1ccccc1

Energy above the relaxed shape: 0.58 eV

25
positions, forces
O 2.66 1.81 -0.86 -0.02 0.10 -0.01
C 1.50 1.52 -1.49 -0.31 -0.09 -0.10
C 1.17 1.78 -2.75 -0.61 -0.51 -1.08
C -0.26 1.29 -3.14 0.91 4.95 8.27
C -0.59 0.46 -1.81 -0.06 -0.31 -1.07
C 0.37 0.91 -0.71 0.04 0.15 -0.34
O 0.93 -0.14 0.07 -0.05 -0.02 -0.01
C 0.17 -0.70 1.06 0.03 -0.02 0.00
C -1.15 -0.35 1.32 -0.01 0.02 0.00
C -1.83 -0.99 2.36 -0.01 0.00 0.00
C -1.21 -1.97 3.12 -0.01 -0.02 0.04
C 0.11 -2.32 2.84 0.01 -0.01 0.01
C 0.80 -1.69 1.82 -0.01 0.03 -0.01
H 2.71 1.25 -0.08 -0.02 0.01 -0.01
H 1.81 2.27 -3.47 0.11 0.03 0.07
H -0.92 2.21 -3.08 0.54 -1.13 -0.63
H -0.35 0.81 -3.96 -0.49 -3.07 -5.21
H -0.36 -0.58 -2.04 -0.06 -0.11 0.20
H -1.64 0.52 -1.52 0.02 0.03 -0.05
H -0.07 1.65 -0.03 0.00 -0.03 -0.02
H -1.66 0.40 0.74 0.00 -0.01 0.00
H -2.86 -0.72 2.56 0.01 0.00 0.00
H -1.75 -2.47 3.92 0.02 0.02 -0.02
H 0.60 -3.08 3.43 -0.01 0.01 0.00
H 1.82 -1.94 1.59 -0.01 0.00 0.00

Bond to hydrogen, length, relaxed length, force on H away from its neighbour:
O1–H14 0.96 0.96 -0.01
C3–H15 1.08 1.08 0.03
C4–H16 1.13 1.09 -1.26
C4–H17 0.95 1.09 6.07
C5–H18 1.09 1.09 0.05
C5–H19 1.09 1.09 -0.03
C6–H20 1.10 1.10 -0.03
C9–H21 1.08 1.08 -0.01
C10–H22 1.08 1.08 -0.01
C11–H23 1.09 1.09 -0.03
C12–H24 1.08 1.08 -0.01
C13–H25 1.08 1.08 -0.01

## Nc1ccc([C@H](CF)C(=O)O)cc1

Energy above the relaxed shape: 1.60 eV

23
positions, forces
N -3.99 0.57 -0.48 1.38 -1.88 3.98
C -2.48 0.47 -0.27 -4.42 -2.29 1.58
C -1.70 1.25 -0.96 2.94 4.07 -3.20
C -0.28 1.11 -0.93 -1.66 2.23 -1.49
C 0.25 0.14 -0.21 3.06 -1.18 1.45
C 1.72 -0.07 -0.07 2.23 0.00 -3.89
C 2.12 -1.36 -0.88 -0.29 -0.65 -0.49
F 3.54 -1.54 -1.08 -1.56 0.59 0.65
C 2.27 -0.17 1.29 -0.29 1.92 0.32
O 2.25 -1.14 1.98 0.35 -0.05 0.41
O 2.70 1.10 1.67 0.42 -2.03 2.77
C -0.52 -0.69 0.52 -3.12 -3.26 2.90
C -1.92 -0.55 0.55 1.19 1.87 -2.21
H -4.26 1.53 -0.60 0.11 0.32 0.01
H -4.42 0.25 0.51 0.97 1.02 -3.08
H -2.08 2.11 -1.59 0.16 -1.21 0.78
H 0.38 1.81 -1.44 -0.37 -0.06 -0.05
H 2.24 0.75 -0.67 -0.48 -0.65 1.12
H 1.74 -2.25 -0.32 0.48 0.75 -0.80
H 1.70 -1.29 -1.93 0.35 -0.14 1.43
H 2.95 0.95 2.66 -0.47 0.61 -2.37
H -0.16 -1.55 1.16 0.06 1.36 -1.03
H -2.55 -1.21 1.03 -1.03 -1.33 1.20

Bond to hydrogen, length, relaxed length, force on H away from its neighbour:
N1–H14 1.00 1.01 0.28
N1–H15 1.13 1.00 -3.37
C3–H16 1.13 1.09 -1.41
C4–H17 1.09 1.08 -0.24
C6–H18 1.14 1.10 -1.27
C7–H19 1.12 1.08 -1.16
C7–H20 1.13 1.09 -1.46
O11–H21 1.03 0.97 -2.48
C12–H22 1.13 1.09 -1.60
C13–H23 1.03 1.08 2.04